# Tautomeric equilibria (calculated, gas phase, 298.15 K, machine-learned potential, ±1.7 kJ/mol)

tautomer A: tautomer B; ΔH (A to B) (kJ/mol); ΔG (A to B) (kJ/mol)
Cc1ccc(CC=O)cc1: Cc1ccc(C=CO)cc1; 23; 26
CSC1C=C1O: CSC1CC1=O; -88; -87
CSC1=C(O)C1: CSC1CC1=O; -85; -82
COOCC(O)=CCN: COOCC(=O)CCN; -31; -34
COOC=C(O)CCN: COOCC(=O)CCN; -34; -35